Effects of one substituent (calculated, gas phase, 298.15 K, machine-learned potential, ±0.6 kcal/mol):

Bond dissociation enthalpy

{"substituent": "bromo", "molecule": "O=C(NCCc1ccccc1)OCBr", "product": "[NH]C(=O)OCBr + [CH2]Cc1ccccc1", "bond_dissociation_enthalpy_kcal_per_mol": 99.9}
{"substituent": "carboxy", "molecule": "O=C(O)COC(=O)NCCc1ccccc1", "product": "[NH]C(=O)OCC(=O)O + [CH2]Cc1ccccc1", "bond_dissociation_enthalpy_kcal_per_mol": 98.6}
{"substituent": "cyano", "molecule": "N#CCOC(=O)NCCc1ccccc1", "product": "N#CCOC([NH])=O + [CH2]Cc1ccccc1", "bond_dissociation_enthalpy_kcal_per_mol": 100.6}
{"substituent": "hydroxymethyl", "molecule": "O=C(NCCc1ccccc1)OCCO", "product": "[NH]C(=O)OCCO + [CH2]Cc1ccccc1", "bond_dissociation_enthalpy_kcal_per_mol": 98.5}
{"substituent": "mercapto", "molecule": "O=C(NCCc1ccccc1)OCS", "product": "[NH]C(=O)OCS + [CH2]Cc1ccccc1", "bond_dissociation_enthalpy_kcal_per_mol": 99.5}
{"substituent": "ethynyl", "molecule": "C#CCOC(=O)NCCc1ccccc1", "product": "C#CCOC([NH])=O + [CH2]Cc1ccccc1", "bond_dissociation_enthalpy_kcal_per_mol": 98.6}
{"substituent": "methylsulfonyl", "molecule": "CS(=O)(=O)COC(=O)NCCc1ccccc1", "product": "CS(=O)(=O)COC([NH])=O + [CH2]Cc1ccccc1", "bond_dissociation_enthalpy_kcal_per_mol": 100.6}
{"substituent": "ethyl", "molecule": "CCCOC(=O)NCCc1ccccc1", "product": "CCCOC([NH])=O + [CH2]Cc1ccccc1", "bond_dissociation_enthalpy_kcal_per_mol": 98.0}

{"substituent": "formyl", "molecule": "O=CNC(B(O)O)C(=O)O", "product": "O=CN[CH]B(O)O + O=[C]O", "bond_dissociation_enthalpy_kcal_per_mol": 80.2}
{"substituent": "trifluoromethoxy", "molecule": "O=C(O)C(NOC(F)(F)F)B(O)O", "product": "O=[C]O + OB(O)[CH]NOC(F)(F)F", "bond_dissociation_enthalpy_kcal_per_mol": 80.3}
{"substituent": "acetyl", "molecule": "CC(=O)NC(B(O)O)C(=O)O", "product": "CC(=O)N[CH]B(O)O + O=[C]O", "bond_dissociation_enthalpy_kcal_per_mol": 78.4}
{"substituent": "4-methylphenyl", "molecule": "Cc1ccc(NC(B(O)O)C(=O)O)cc1", "product": "Cc1ccc(N[CH]B(O)O)cc1 + O=[C]O", "bond_dissociation_enthalpy_kcal_per_mol": 77.2}
{"substituent": "fluoro", "molecule": "O=C(O)C(NF)B(O)O", "product": "O=[C]O + OB(O)[CH]NF", "bond_dissociation_enthalpy_kcal_per_mol": 79.6}
{"substituent": "mercapto", "molecule": "O=C(O)C(NS)B(O)O", "product": "O=[C]O + OB(O)[CH]NS", "bond_dissociation_enthalpy_kcal_per_mol": 78.6}
{"substituent": "methylsulfonyl", "molecule": "CS(=O)(=O)NC(B(O)O)C(=O)O", "product": "CS(=O)(=O)N[CH]B(O)O + O=[C]O", "bond_dissociation_enthalpy_kcal_per_mol": 79.8}
{"substituent": "2-thienyl", "molecule": "O=C(O)C(Nc1cccs1)B(O)O", "product": "O=[C]O + OB(O)[CH]Nc1cccs1", "bond_dissociation_enthalpy_kcal_per_mol": 72.6}

Proton affinity

{"substituent": "benzyl", "molecule": "Fc1cnc(Cc2ccccc2)cn1", "product": "Fc1c[nH+]c(Cc2ccccc2)cn1", "proton_affinity_kcal_per_mol": 214.9}
{"substituent": "H", "molecule": "Fc1cnccn1", "product": "Fc1c[nH+]ccn1", "proton_affinity_kcal_per_mol": 202.8}
{"substituent": "ethyl", "molecule": "CCc1cnc(F)cn1", "product": "CCc1cnc(F)c[nH+]1", "proton_affinity_kcal_per_mol": 209.6}
{"substituent": "chloro", "molecule": "Fc1cnc(Cl)cn1", "product": "Fc1c[nH+]c(Cl)cn1", "proton_affinity_kcal_per_mol": 197.4}
{"substituent": "mercapto", "molecule": "Fc1cnc(S)cn1", "product": "Fc1c[nH+]c(S)cn1", "proton_affinity_kcal_per_mol": 202.7}
{"substituent": "amino", "molecule": "Nc1cnc(F)cn1", "product": "Nc1cnc(F)c[nH+]1", "proton_affinity_kcal_per_mol": 209.2}
{"substituent": "ethynyl", "molecule": "C#Cc1cnc(F)cn1", "product": "C#Cc1cnc(F)c[nH+]1", "proton_affinity_kcal_per_mol": 204.4}
{"substituent": "carbamoyl", "molecule": "NC(=O)c1cnc(F)cn1", "product": "NC(=O)c1cnc(F)c[nH+]1", "proton_affinity_kcal_per_mol": 203.3}